Reaction energies (computed, gas phase, 298.15 K, machine-learned potential, ±0.5 kcal/mol)

reaction,type,heat of reaction (kcal/mol),ΔG (kcal/mol),log10 K
C#CCC(O)S + ClCl ⇌ C#CC(Cl)C(O)S + Cl,chlorination of a saturated carbon,-24.8,-24.2,17.8
C#CCC(O)S + [H][H] ⇌ C=CCC(O)S,hydrogenation of the C#C bond to C=C,-41.0,-32.1,23.5